# Bonds broken and formed, calculated (isolated molecules, 298.15 K, bond dissociation enthalpies in kJ/mol, ±2 kJ/mol)

O=C(O)C1CCCOC1 + ammonia (N) → hydroxylamine (NO) + O=CC1CCCOC1
Broken: O-C in O=C(O)C1CCCOC1 457.3, N-H in ammonia (N) 448.6
Formed: O-N in hydroxylamine (NO) 265.9, C-H in O=CC1CCCOC1 374.6
ΔH = 905.9 - 640.5 = 265.4 kJ/mol

O=C(O)C1CCSCS1 + hydrogen bromide (Br) → O=C(O)Br + C1CSCSC1
Broken: C-C in O=C(O)C1CCSCS1 351.9, Br-H in hydrogen bromide (Br) 364.7
Formed: C-Br in O=C(O)Br 287.7, C-H in C1CSCSC1 391.2
ΔH = 716.6 - 678.9 = 37.7 kJ/mol